# Reaction enthalpies from bond strengths (computed, isolated molecules, 298.15 K, bond dissociation enthalpies in kcal/mol, ±0.5 kcal/mol)

N#CCC1CC1=O + ClCl -> Cl + N#CC(Cl)C1CC1=O: ΔH -23.0 kcal/mol
  broken: H-C in N#CCC1CC1=O 89.3, Cl-Cl in ClCl 57.8
  formed: H-Cl in Cl 103.0, C-Cl in N#CC(Cl)C1CC1=O 67.1

Nc1ccc(C2CC2=O)cc1 + N -> NN + O=C1CC1c1ccccc1: ΔH 33.3 kcal/mol
  broken: N-C in Nc1ccc(C2CC2=O)cc1 104.4, N-H in N 107.2
  formed: N-N in NN 65.4, C-H in O=C1CC1c1ccccc1 112.9

O=C(O)CC1CC1=O + N -> NCC1CC1=O + O=CO: ΔH 14.8 kcal/mol
  broken: C-C in O=C(O)CC1CC1=O 89.0, N-H in N 107.2
  formed: C-N in NCC1CC1=O 83.0, C-H in O=CO 98.4